# Reaction enthalpies from bond strengths, computed (isolated molecules, 298.15 K, bond dissociation enthalpies in kJ/mol, machine-learned potential, ±2 kJ/mol)

C#CC(O)C(=O)OCCC + OO (hydrogen peroxide) → CCCOO + C#CC(O)C(=O)O: ΔH -7 kJ/mol
  broken: O-C in C#CC(O)C(=O)OCCC 428, O-O in OO (hydrogen peroxide) 210
  formed: O-O in CCCOO 184, C-O in C#CC(O)C(=O)O 461

C#CC(O)C(=O)OCSC + C (methane) → CC (ethane) + C#CC(O)C(=O)OCS: ΔH 2 kJ/mol
  broken: C-S in C#CC(O)C(=O)OCSC 309, C-H in C (methane) 438
  formed: C-C in CC (ethane) 377, S-H in C#CC(O)C(=O)OCS 368